# Computed proton affinities (gas phase, 298.15 K, machine-learned potential, ±0.02 eV)

## N#CCCC(N)=S

ion formed: atom; proton affinity (eV)
- N#CCCC(N)=[SH+]: S; 8.965
- [NH+]#CCCC(N)=S: N; 8.254

## CS(=O)(=O)NCCl

- CS(=O)(=[OH+])NCCl: O; 8.143

## NC(=O)CC(O)CCO

- NC(=[OH+])CC(O)CCO: O; 9.659

## NC1CNCNC1

- NC1CNC[NH2+]C1: N; 10.018

## CN(C)CC=NCBr

- C[NH+](C)CC=NCBr: N; 10.027
- CN(C)CC=[NH+]CBr: N; 9.733

## CC(C)CC(O)=C=O

- CC(C)CC([OH2+])=C=O: O; 7.749
- CC(C)CC(O)=C=[OH+]: O; 7.526